Calculated positions (Å), relaxed molecules. Atoms in the order of the SMILES, hydrogens last

O=C(O)C[C@H]1C=CCC[C@@H]1C(=O)O

atom x y z
O1 0.238 -3.340 0.507
C2 0.352 -2.890 -0.602
O3 0.678 -3.657 -1.665
C4 0.144 -1.458 -1.007
C5 -0.051 -0.518 0.179
C6 1.211 -0.412 0.994
C7 1.700 0.735 1.469
C8 1.016 2.058 1.300
C9 -0.425 1.884 0.840
C10 -0.493 0.861 -0.301
C11 -1.889 0.833 -0.868
O12 -2.702 -0.042 -0.716
O13 -2.159 1.950 -1.577
H14 0.769 -4.558 -1.330
H15 0.994 -1.150 -1.619
H16 -0.735 -1.446 -1.654
H17 -0.846 -0.939 0.802
H18 1.736 -1.338 1.190
H19 2.633 0.721 2.020
H20 1.038 2.606 2.243
H21 1.567 2.672 0.581
H22 -0.844 2.835 0.517
H23 -1.033 1.515 1.669
H24 0.173 1.207 -1.100
H25 -3.074 1.869 -1.872

CS(=O)(=O)/C=C/C=C\C=C\c1ccc(F)cc1

atom x y z
C1 1.775 -3.295 4.126
S2 0.483 -2.092 4.063
O3 1.079 -0.827 3.741
O4 -0.304 -2.241 5.251
C5 -0.492 -2.606 2.705
C6 -0.550 -1.855 1.596
C7 -1.377 -2.177 0.456
C8 -1.479 -1.419 -0.660
C9 -0.807 -0.166 -0.906
C10 -0.973 0.519 -2.054
C11 -0.359 1.798 -2.401
C12 0.414 2.541 -1.498
C13 0.980 3.750 -1.868
C14 0.767 4.219 -3.155
F15 1.312 5.391 -3.514
C16 0.010 3.523 -4.076
C17 -0.551 2.312 -3.688
H18 1.337 -4.280 4.257
H19 2.362 -3.237 3.214
H20 2.382 -3.036 4.991
H21 -1.068 -3.510 2.857
H22 0.057 -0.959 1.577
H23 -1.952 -3.092 0.514
H24 -2.131 -1.771 -1.450
H25 -0.157 0.228 -0.136
H26 -1.622 0.091 -2.813
H27 0.570 2.181 -0.492
H28 1.573 4.332 -1.178
H29 -0.133 3.924 -5.068
H30 -1.148 1.753 -4.396

C[Si](C)(C)c1cc([SiH3])no1

atom x y z
C1 0.877 -2.128 -1.065
Si2 -0.421 -1.460 0.093
C3 -0.232 -2.160 1.807
C4 -2.138 -1.764 -0.559
C5 -0.142 0.393 0.178
C6 0.759 1.232 -0.407
C7 0.428 2.532 0.083
Si8 1.216 4.188 -0.271
N9 -0.597 2.472 0.900
O10 -0.964 1.127 0.967
H11 0.781 -1.693 -2.060
H12 1.882 -1.917 -0.697
H13 0.780 -3.210 -1.165
H14 -0.384 -3.240 1.802
H15 -0.963 -1.720 2.485
H16 0.761 -1.960 2.206
H17 -2.342 -2.835 -0.625
H18 -2.266 -1.334 -1.553
H19 -2.883 -1.319 0.099
H20 1.549 0.970 -1.088
H21 2.331 3.949 -1.208
H22 0.238 5.096 -0.891
H23 1.735 4.781 0.972